Conformers of CS(=O)(=O)CNC(=O)OCCN, computed (isolated molecules, atoms numbered as in the SMILES, hydrogens last, ±0.4 kJ/mol):

{"conformer": "1", "shape": "C1-S2-C5-N6 69°; S2-C5-N6-C7 -94°; C5-N6-C7-O8 -9°; N6-C7-O9-C10 -179°; C7-O9-C10-C11 85°", "delta_e_kj_per_mol": 0.00}
{"conformer": "2", "shape": "C1-S2-C5-N6 -73°; S2-C5-N6-C7 93°; C5-N6-C7-O8 8°; N6-C7-O9-C10 179°; C7-O9-C10-C11 -86°", "delta_e_kj_per_mol": 0.07}
{"conformer": "3", "shape": "C1-S2-C5-N6 69°; S2-C5-N6-C7 -95°; C5-N6-C7-O8 -10°; N6-C7-O9-C10 -179°; C7-O9-C10-C11 83°", "delta_e_kj_per_mol": 0.56}
{"conformer": "4", "shape": "C1-S2-C5-N6 70°; S2-C5-N6-C7 -94°; C5-N6-C7-O8 -7°; N6-C7-O9-C10 179°; C7-O9-C10-C11 180°", "delta_e_kj_per_mol": 0.60}
{"conformer": "5", "shape": "C1-S2-C5-N6 -68°; S2-C5-N6-C7 95°; C5-N6-C7-O8 8°; N6-C7-O9-C10 179°; C7-O9-C10-C11 -83°", "delta_e_kj_per_mol": 2.38}